# Tautomeric equilibria, calculated (isolated molecules, 298.15 K, from a machine-learned potential, ±0.016 eV)

tautomer A: tautomer B, ΔH (A to B) (eV), ΔG (A to B) (eV)
- CC(CCN)[N+](=O)[O-]: CC(CCN)=[N+]([O-])O, 0.530, 0.483